**Bonds broken and formed (calculated, isolated molecules, 298.15 K, bond dissociation enthalpies in kJ/mol, ±2 kJ/mol)**

CC(C(=O)NCS)C(C)(C)C + [H][H] -> C + CC(C)(C)CC(=O)NCS; broken C-C in CC(C(=O)NCS)C(C)(C)C 348.0, H-H in [H][H] 435.4; formed C-H in C 438.0, C-H in CC(C)(C)CC(=O)NCS 398.3; ΔH 783.4 - 836.3 = -52.9 kJ/mol